# Vibrations, calculated (isolated molecules, harmonic)

## CS[C@H]1CCC[C@@H](SC)N1, C7H15NS2

Harmonic vibrations (cm^-1): 63, 73, 116, 118, 123, 140, 145, 196, 264, 308, 319, 352, 400, 460, 472, 511, 738, 741, 776, 782, 863, 870, 882, 948, 956, 970, 979, 982, 994, 1005, 1068, 1128, 1133, 1148, 1154, 1201, 1257, 1258, 1305, 1325, 1349, 1349, 1372, 1372, 1379, 1386, 1459, 1470, 1472, 1487, 1491, 1493, 1496, 1502, 3013, 3018, 3024, 3028, 3032, 3049, 3049, 3084, 3089, 3092, 3138, 3139, 3156, 3157, 3470
Zero-point energy: 569 kJ/mol
Entropy at 298.15 K (vibrations below 60 cm^-1 counted as 60): 457.8 J/(mol K)
Rotational constants (GHz): 1.311, 0.662, 0.465

## CS[C@H]1CCC[C@@H](c2ccccc2)N1, C12H17NS

Harmonic vibrations (cm^-1): 30, 55, 77, 108, 121, 158, 206, 225, 260, 278, 307, 333, 369, 411, 470, 509, 541, 554, 628, 629, 712, 725, 770, 784, 812, 836, 863, 877, 881, 929, 947, 958, 975, 986, 991, 1007, 1015, 1021, 1049, 1071, 1089, 1118, 1144, 1154, 1173, 1175, 1194, 1223, 1235, 1286, 1294, 1308, 1330, 1342, 1347, 1356, 1362, 1380, 1394, 1399, 1467, 1475, 1481, 1488, 1490, 1498, 1500, 1531, 1633, 1654, 2924, 2938, 3022, 3036, 3047, 3052, 3081, 3090, 3104, 3142, 3152, 3168, 3180, 3190, 3198, 3207, 3507
Zero-point energy: 706 kJ/mol
Entropy at 298.15 K (vibrations below 60 cm^-1 counted as 60): 480.8 J/(mol K)
Rotational constants (GHz): 1.177, 0.327, 0.290

## FC(F)(F)[C@H]1CCC[C@H](Br)N1, C6H9BrF3N

Harmonic vibrations (cm^-1): 59, 71, 122, 161, 211, 249, 303, 334, 361, 397, 468, 478, 522, 569, 578, 654, 726, 777, 828, 869, 897, 936, 953, 1017, 1079, 1099, 1110, 1155, 1176, 1202, 1212, 1244, 1276, 1298, 1314, 1347, 1377, 1388, 1394, 1410, 1443, 1478, 1494, 1504, 1529, 3001, 3037, 3054, 3057, 3104, 3116, 3122, 3158, 3556
Zero-point energy: 408 kJ/mol
Entropy at 298.15 K (vibrations below 60 cm^-1 counted as 60): 426.1 J/(mol K)
Rotational constants (GHz): 1.396, 0.452, 0.398

## FC(F)(F)[C@H]1CCC[C@@H](Br)N1, C6H9BrF3N

Harmonic vibrations (cm^-1): 54, 101, 118, 138, 236, 257, 268, 295, 325, 408, 462, 479, 501, 569, 582, 689, 743, 799, 870, 884, 886, 955, 965, 982, 1072, 1131, 1147, 1148, 1156, 1179, 1225, 1233, 1257, 1292, 1305, 1334, 1352, 1373, 1379, 1391, 1428, 1483, 1493, 1502, 1508, 3030, 3040, 3043, 3053, 3082, 3095, 3107, 3109, 3489
Zero-point energy: 407 kJ/mol
Entropy at 298.15 K (vibrations below 60 cm^-1 counted as 60): 426.8 J/(mol K)
Rotational constants (GHz): 1.446, 0.397, 0.336

## FC(F)(F)[C@H]1CCC[C@@H](C(F)(F)F)N1, C7H9F6N

Harmonic vibrations (cm^-1): 53, 55, 100, 120, 131, 207, 247, 264, 279, 313, 342, 384, 426, 470, 494, 512, 569, 569, 576, 609, 695, 715, 821, 842, 860, 895, 896, 962, 974, 1013, 1082, 1122, 1143, 1169, 1177, 1187, 1193, 1215, 1230, 1251, 1302, 1313, 1326, 1345, 1360, 1382, 1386, 1407, 1414, 1455, 1488, 1496, 1507, 1525, 2956, 2958, 3030, 3060, 3061, 3098, 3116, 3119, 3532
Zero-point energy: 447 kJ/mol
Entropy at 298.15 K (vibrations below 60 cm^-1 counted as 60): 461.5 J/(mol K)
Rotational constants (GHz): 1.202, 0.404, 0.343

## FC(F)(F)[C@H]1CCC[C@@H](S)N1, C6H10F3NS

Harmonic vibrations (cm^-1): 59, 104, 132, 151, 236, 247, 290, 299, 319, 347, 413, 467, 482, 518, 573, 591, 692, 748, 814, 841, 878, 888, 931, 954, 969, 1027, 1077, 1118, 1151, 1163, 1174, 1186, 1219, 1240, 1296, 1306, 1317, 1336, 1358, 1372, 1385, 1402, 1427, 1480, 1492, 1498, 1504, 2697, 2948, 2959, 3028, 3045, 3058, 3094, 3108, 3114, 3527
Zero-point energy: 431 kJ/mol
Entropy at 298.15 K (vibrations below 60 cm^-1 counted as 60): 423.4 J/(mol K)
Rotational constants (GHz): 1.584, 0.585, 0.474